Vibrations (computed, gas phase, harmonic)

c1ccc(OCc2ncco2)cc1, C10H9NO2:

Vibrational wavenumbers, cm⁻¹: 24, 44, 75, 148, 208, 249, 320, 375, 421, 501, 519, 572, 622, 626, 674, 704, 765, 769, 792, 797, 838, 876, 906, 929, 946, 980, 997, 1015, 1024, 1046, 1085, 1107, 1114, 1141, 1165, 1171, 1201, 1245, 1283, 1301, 1336, 1364, 1389, 1415, 1491, 1502, 1535, 1561, 1621, 1639, 1652, 3068, 3127, 3185, 3193, 3206, 3213, 3222, 3277, 3308
Zero-point energy: 453.9 kJ/mol
Entropy at 298.15 K (vibrations below 60 cm^-1 counted as 60): 422.8 J/(mol K)
Rotational constants (GHz): 1.755, 0.499, 0.457

c1ccc(OCn2nnnc2Oc2cccc3oncc23)cc1, C15H11N5O3:

Vibrational wavenumbers, cm⁻¹: 15, 27, 38, 54, 72, 84, 122, 131, 189, 221, 227, 255, 275, 288, 341, 393, 416, 431, 457, 490, 514, 523, 565, 581, 593, 614, 622, 622, 672, 703, 715, 741, 744, 755, 780, 793, 800, 836, 840, 870, 880, 896, 899, 919, 950, 978, 983, 983, 1004, 1018, 1032, 1044, 1060, 1075, 1089, 1100, 1115, 1173, 1174, 1188, 1211, 1212, 1239, 1267, 1287, 1300, 1310, 1313, 1324, 1352, 1374, 1388, 1431, 1461, 1489, 1500, 1513, 1525, 1533, 1554, 1592, 1640, 1647, 1650, 1674, 3088, 3170, 3187, 3195, 3200, 3205, 3210, 3216, 3217, 3229, 3252
Zero-point energy: 657.5 kJ/mol
Entropy at 298.15 K (vibrations below 60 cm^-1 counted as 60): 561.2 J/(mol K)
Rotational constants (GHz): 0.396, 0.259, 0.206